Bonds broken and formed, computed (isolated molecules, 298.15 K, bond dissociation enthalpies in kJ/mol, from a machine-learned potential, ±2 kJ/mol)

CCc1c[nH]c(C)c1 + [H][H] → CC + Cc1ccc[nH]1; broken C-C in CCc1c[nH]c(C)c1 451.5, H-H in [H][H] 435.4; formed C-H in CC 422.8, C-H in Cc1ccc[nH]1 498.8; ΔH 886.9 - 921.6 = -34.7 kJ/mol

CCc1c[nH]c(OC(F)(F)F)n1 + Br → CCBr + FC(F)(F)Oc1ncc[nH]1; broken C-C in CCc1c[nH]c(OC(F)(F)F)n1 460.4, Br-H in Br 364.7; formed C-Br in CCBr 296.5, C-H in FC(F)(F)Oc1ncc[nH]1 496.5; ΔH 825.1 - 793.0 = 32.1 kJ/mol